Conformers of CC(C)O[C@@H](c1nnsn1)[C@@H]1c2nocc2C[C@@H]1Cl, computed (isolated molecules, atoms numbered as in the SMILES, hydrogens last, ±0.4 kJ/mol)

| conformer | shape | relative energy (kJ/mol) |
| --- | --- | --- |
| 1 | C1-C2-O4-C5 -164°; C2-O4-C5-C6 70°; O4-C5-C6-N7 69°; O4-C5-C11-C12 -179° | 0.0 |
| 2 | C1-C2-O4-C5 158°; C2-O4-C5-C6 91°; O4-C5-C6-N7 65°; O4-C5-C11-C12 178° | 2.4 |
| 3 | C1-C2-O4-C5 -153°; C2-O4-C5-C6 88°; O4-C5-C6-N7 165°; O4-C5-C11-C12 62° | 5.2 |
| 4 | C1-C2-O4-C5 -72°; C2-O4-C5-C6 114°; O4-C5-C6-N7 164°; O4-C5-C11-C12 60° | 9.2 |
| 5 | C1-C2-O4-C5 -169°; C2-O4-C5-C6 65°; O4-C5-C6-N7 -139°; O4-C5-C11-C12 -161° | 12.7 |